Calculated bond strengths of CCN1CCOC(C(F)(F)F)C1 (gas phase, 298.15 K, some bonds left out, machine-learned potential, ±0.5 kcal/mol):

| bond | radicals formed | bond dissociation enthalpy (kcal/mol) |
| --- | --- | --- |
| C-C | [CH3] + [CH2]N1CCOC(C(F)(F)F)C1 | 82.7 |
| C-N | [CH2]C + FC(F)(F)C1C[N]CCO1 | 81.1 |
| C-C | CCN1C[CH]OCC1 + F[C](F)F | 96.1 |
| C-F | CCN1CCOC([C](F)F)C1 + [F] | 127.4 |
| C-H | [CH2]CN1CCOC(C(F)(F)F)C1 + [H] | 101.2 |
| C-H | C[CH]N1CCOC(C(F)(F)F)C1 + [H] | 93.0 |
| C-H | CCN1[CH]COC(C(F)(F)F)C1 + [H] | 93.5 |
| C-H | CCN1C[CH]OC(C(F)(F)F)C1 + [H] | 97.8 |
| C-H | CCN1CCO[C](C(F)(F)F)C1 + [H] | 96.4 |